Bond dissociation enthalpies, computed (gas phase, 298.15 K, ±2 kJ/mol)

**COc1cccc(OCC#N)c1**

bond: radicals formed, bond dissociation enthalpy (kJ/mol)
C-O: [CH3] + N#CCOc1cccc([O])c1, 273
C-O: C[O] + N#CCOc1c[c]ccc1, 428
C-O: COc1c[c]ccc1 + N#CC[O], 429
C-O: COc1cccc([O])c1 + [CH2]C#N, 224
C-C: [CH2]Oc1cccc(OC)c1 + [C]#N, 474
C-H: [CH2]Oc1cccc(OCC#N)c1 + [H], 410
C-H: COc1[c]ccc(OCC#N)c1 + [H], 476
C-H: COc1c[c]cc(OCC#N)c1 + [H], 472
C-H: COc1cc[c]c(OCC#N)c1 + [H], 475
C-H: COc1cccc(O[CH]C#N)c1 + [H], 370
C-H: COc1[c]c(OCC#N)ccc1 + [H], 471

**CSC1CCN(C(C)C)C(=O)C1**

C-S: [CH3] + CC(C)N1CCC([S])CC1=O, 310
C-S: C[S] + CC(C)N1CC[CH]CC1=O, 299
C-N: CSC1CC[N]C(=O)C1 + C[CH]C, 385
C-C: C[CH]N1CCC(SC)CC1=O + [CH3], 350
C-H: [CH2]SC1CCN(C(C)C)C(=O)C1 + [H], 393
C-H: CS[C]1CCN(C(C)C)C(=O)C1 + [H], 385
C-H: CSC1[CH]CN(C(C)C)C(=O)C1 + [H], 415
C-H: CSC1C[CH]N(C(C)C)C(=O)C1 + [H], 380
C-H: CSC1CCN([C](C)C)C(=O)C1 + [H], 405
C-H: [CH2]C(C)N1CCC(SC)CC1=O + [H], 425
C-H: CSC1[CH]C(=O)N(C(C)C)CC1 + [H], 391

**CP(C)C(CN)CC(F)F**

C-P: [CH3] + C[P]C(CN)CC(F)F, 308
C-P: C[P]C + NC[CH]CC(F)F, 293
C-C: CP(C)[CH]CC(F)F + [CH2]N, 317
C-N: [CH2]C(CC(F)F)P(C)C + [NH2], 348
C-C: CP(C)[CH]CN + [CH2]C(F)F, 358
C-C: [CH2]C(CN)P(C)C + F[CH]F, 391
C-F: CP(C)C(CN)C[CH]F + [F], 510
C-H: [CH2]P(C)C(CN)CC(F)F + [H], 408
C-H: CP(C)[C](CN)CC(F)F + [H], 394
C-H: CP(C)C([CH]N)CC(F)F + [H], 375
N-H: CP(C)C(C[NH])CC(F)F + [H], 416
C-H: CP(C)C([CH]C(F)F)CN + [H], 411
C-H: CP(C)C(CN)C[C](F)F + [H], 424

**O=Cc1cccnc1C(F)(F)F**

C-C: [CH]=O + FC(F)(F)c1[c]cccn1, 401
C-C: O=Cc1[c]nccc1 + F[C](F)F, 420
C-F: O=Cc1cccnc1[C](F)F + [F], 495
C-H: O=[C]c1cccnc1C(F)(F)F + [H], 385
C-H: O=Cc1[c]ccnc1C(F)(F)F + [H], 482
C-H: O=Cc1c[c]cnc1C(F)(F)F + [H], 477
C-H: O=Cc1cc[c]nc1C(F)(F)F + [H], 454